# Enthalpies of homolysis (computed, gas phase, 298.15 K, some bonds left out, machine-learned potential, ±2 kJ/mol)

## CC(=O)Nc1ccc(C(F)(F)F)cc1

bond	radicals formed	enthalpy of homolysis (kJ/mol)
C-C	methyl radical, [CH3] + O=[C]Nc1ccc(C(F)(F)F)cc1	370
C-N	acetyl radical, C[C]=O + [NH]c1ccc(C(F)(F)F)cc1	352
C-N	CC([NH])=O + FC(F)(F)c1cc[c]cc1	461
C-C	CC(=O)Nc1cc[c]cc1 + F[C](F)F	467
C-F	CC(=O)Nc1ccc([C](F)F)cc1 + fluorine atom, [F]	500
C-H	[CH2]C(=O)Nc1ccc(C(F)(F)F)cc1 + hydrogen atom, [H]	410
N-H	CC(=O)[N]c1ccc(C(F)(F)F)cc1 + hydrogen atom, [H]	410
C-H	CC(=O)Nc1[c]cc(C(F)(F)F)cc1 + hydrogen atom, [H]	475
C-H	CC(=O)Nc1c[c]c(C(F)(F)F)cc1 + hydrogen atom, [H]	477

## CC(=O)NN1C=CC=CC1

bond	radicals formed	enthalpy of homolysis (kJ/mol)
C-C	methyl radical, [CH3] + O=[C]NN1C=CC=CC1	371
C-N	acetyl radical, C[C]=O + [NH]N1C=CC=CC1	299
N-N	CC([NH])=O + C1=CC[N]C=C1	211
C-H	[CH2]C(=O)NN1C=CC=CC1 + hydrogen atom, [H]	411
N-H	CC(=O)[N]N1C=CC=CC1 + hydrogen atom, [H]	331
C-H	CC(=O)NN1[C]=CC=CC1 + hydrogen atom, [H]	460
C-H	CC(=O)NN1C=[C]C=CC1 + hydrogen atom, [H]	483
C-H	CC(=O)NN1C=C[C]=CC1 + hydrogen atom, [H]	468
C-H	CC(=O)NN1C=CC=[C]C1 + hydrogen atom, [H]	470
C-H	CC(=O)NN1[CH]C=CC=C1 + hydrogen atom, [H]	293

## COC(C)(C)CBr

bond	radicals formed	enthalpy of homolysis (kJ/mol)
C-O	methyl radical, [CH3] + CC(C)([O])CBr	345
C-O	methoxy radical, C[O] + C[C](C)CBr	334
C-C	CO[C](C)C + [CH2]Br	355
C-Br	[CH2]C(C)(C)OC + bromine atom, [Br]	297
C-H	[CH2]OC(C)(C)CBr + hydrogen atom, [H]	400
C-H	[CH2]C(C)(CBr)OC + hydrogen atom, [H]	428
C-H	COC(C)(C)[CH]Br + hydrogen atom, [H]	412